Geometry, calculated (gas phase, Å, at the energy minimum)

47
C13H24N8O2
H 3.4239 0.8726 -1.9369
H -2.5517 -0.8628 -0.2174
H -3.0170 -0.1641 -1.7749
N -1.3159 0.6804 -0.9106
C 0.5605 -2.0918 0.9931
H -2.1233 2.6280 -1.2101
H 1.1714 0.8091 -1.8863
C 0.5965 -2.6076 -2.0149
H -1.0049 -0.0544 0.9660
H 3.6123 1.1495 -0.3483
H 0.7763 3.1691 0.5751
H 1.0939 0.1827 2.3645
C 1.6468 1.0726 -0.9432
N 1.3601 -4.4386 -2.7203
H 2.0871 -1.3733 -0.2477
C -2.1035 2.0157 1.8096
H -1.7879 1.6884 -2.6679
H -3.3652 0.7168 -0.2837
N 3.0470 0.6565 -1.0255
H 1.8271 1.6361 1.7096
C -0.2498 3.2295 0.9208
H -0.4558 2.4035 -1.7608
H 2.3420 -3.2353 1.7080
H -2.4505 1.0278 2.1096
N 1.5051 -3.5193 -1.7234
C 1.3035 -2.9648 1.7058
C 1.0245 -1.1786 -0.1004
H -1.5661 -3.5488 2.8566
C 0.9195 0.3476 0.2071
N -0.7787 1.9181 1.2331
H -0.8315 3.7881 0.1776
O -0.1021 -2.8901 -3.1038
N 0.3491 -1.4844 -1.3521
H -2.8495 2.4511 1.1301
O 0.4786 -3.6452 2.5563
H -0.2473 3.8182 1.8403
H -0.4147 -0.8621 -1.6095
N 0.4709 -4.1580 -3.5424
H 1.5429 2.1523 -0.8232
N -0.7742 -2.2307 1.3857
C -0.5795 0.7588 0.3805
C -0.7437 -3.1446 2.2945
C 1.6632 0.5762 1.5248
H -2.0611 2.6493 2.6972
C -1.4228 1.9183 -1.6665
H 2.6302 0.0721 1.5027
C -2.6359 0.0661 -0.7789
SMILES: CN(C)C(N(C)C)[C@](C)(CN)[C@H](Nc1nnno1)c1cocn1

47
C13H24N8O2
C -4.4501 1.1043 -1.4303
C 2.9212 1.5056 0.4975
N -0.2990 -4.2161 -1.4910
N -0.4854 -4.6687 -0.3466
O -0.9952 -3.5590 0.4475
C -1.0280 -2.5583 -0.4172
H 3.1599 -1.6270 0.9262
H 3.0988 -0.4834 -1.3608
H 3.3880 2.3832 0.9459
C -2.4620 0.3645 -1.3794
H -0.8810 2.5178 -1.2944
H 1.5287 0.0424 -1.9695
H -5.4437 1.4615 -1.2282
C -1.1856 -0.1799 -0.8156
H -0.4680 2.0579 1.7341
C 0.8543 0.1484 0.6672
H 0.5909 1.7138 -1.8095
H 2.8266 -0.0221 2.7109
H 3.6726 0.7051 0.4674
C 0.0208 2.0213 -0.9355
N 1.4227 -0.9341 -0.1112
C 2.0334 -0.7381 -1.4105
H 2.2080 -2.8492 0.0738
H 2.6280 1.6956 3.0832
C 2.1379 -1.9296 0.6584
H 1.5947 -2.1522 1.5767
N -0.6187 -2.8991 -1.6240
C -0.3585 0.8606 -0.0144
C -1.1809 1.5030 1.1252
H 1.2513 0.6032 3.2329
H 2.6488 1.7548 -0.5242
C 2.1361 0.8295 2.6393
H -2.8565 0.4804 1.6481
H -0.5826 -0.5145 -1.6579
H -1.6191 -1.2077 0.9711
H 1.9327 -1.6652 -1.9785
H 0.4021 -0.3618 1.5209
O -4.0816 1.0252 -2.7227
N 1.7492 1.1507 1.2754
N -1.4752 -1.3694 -0.0187
N -3.5507 0.7332 -0.5846
H -1.9132 0.8446 2.9272
C -2.8025 0.5435 -2.6731
H 0.6062 2.7507 -0.3781
N -1.8953 0.5331 1.9672
H -2.3057 0.3772 -3.6099
H -1.8743 2.2243 0.6896
SMILES: CN(C)C(N(C)C)[C@](C)(CN)[C@@H](Nc1nnno1)c1cocn1

26
C12H11NO2
H 0.7378 3.1257 2.4763
C -0.0775 1.6375 1.1961
C 0.8785 -1.6243 -1.3639
H -2.5105 -1.5154 -1.7572
C -1.4619 2.1082 1.4583
C 1.8611 -0.9557 -0.6905
C -0.4729 -1.2279 -1.2222
C 1.5497 0.1333 0.1633
C 2.5800 0.8224 0.8434
O -1.4929 3.2916 2.1143
H 1.1142 -2.4623 -2.0048
C -1.5383 -1.9593 -1.9923
C -0.8010 -0.1839 -0.3930
C 0.9602 2.2904 1.8316
C 0.1940 0.5307 0.3281
N -1.4586 -3.3967 -1.7297
H -2.4301 3.4821 2.2433
H 3.6019 0.4954 0.7024
H 3.0839 2.4107 2.1758
H -1.3671 -1.8152 -3.0612
C 2.2942 1.8836 1.6607
H -1.6885 -3.5816 -0.7619
O -2.4867 1.5445 1.1578
H -2.1346 -3.8936 -2.2939
H -1.8335 0.1028 -0.2802
H 2.8987 -1.2432 -0.8006
SMILES: NCc1ccc2cccc(C(=O)O)c2c1

25
C9H16
H -0.5304 0.6059 1.3615
H 2.0994 2.0135 -0.9088
C -0.2546 -2.1327 -0.0061
H 1.1959 0.9350 1.2060
H -1.5168 2.8232 -0.5742
H -2.1099 1.1653 -0.5448
H 0.4826 -4.0318 0.2971
C -1.3438 1.8186 -0.9627
C 0.1180 -3.1232 0.7643
C 0.3399 -0.0415 -1.2071
C 0.0592 1.3429 -0.5945
H -0.5811 -3.8693 2.6519
H 0.0534 2.2743 1.3578
C 0.0705 -3.0852 2.2658
H 1.0071 2.3812 -2.2477
C 0.2013 1.2846 0.9234
H 0.9244 3.3232 -0.7563
C 1.0839 2.3227 -1.1607
H -0.2985 -2.1246 2.6172
H 0.2904 0.0506 -2.2964
C -0.6051 -1.1271 -0.7680
H -1.6351 -1.0691 -1.1038
H -1.4738 1.8494 -2.0460
H 1.0633 -3.2491 2.6853
H 1.3597 -0.3367 -0.9531
SMILES: CC=C=CCC(C)(C)C

24
C11H10O2S
H -0.8015 -0.3804 -0.2229
C -0.2970 1.6438 2.4647
H 0.4508 1.8358 3.2202
C 1.8835 -1.4178 -2.6287
H -3.3520 2.6524 1.3958
C -0.3688 -0.2518 -3.4499
C -0.9940 0.3624 0.5360
H -1.6601 3.1422 3.1427
H 2.7029 -0.6970 -2.6352
H 2.1465 -1.7272 1.4205
C -2.1808 1.0922 0.5032
C -1.4790 2.3660 2.4130
H 2.1420 -2.2516 -3.2748
C -0.0626 0.6413 1.5288
O 1.5661 -0.9109 -0.3834
C 1.2904 -1.2116 0.9964
H -2.9059 0.8770 -0.2688
H -1.2662 0.2108 -3.7784
C 0.6577 -0.7696 -3.0919
H 0.3979 -1.8372 1.0394
C -2.4302 2.0906 1.4336
O 1.1401 -0.0180 1.6634
S 1.7063 -3.5085 -0.8074
C 1.7141 -1.9328 -1.2162
SMILES: C#CCC(=S)OCOc1ccccc1